Geometry and vibrations, computed (isolated molecules, Å, at the energy minimum)

**C#Cc1c(C#N)cc(Br)cc1OC, C10H6BrNO**

19
C#Cc1c(C#N)cc(Br)cc1OC
H 2.041 3.090 0.905
C -1.861 -0.377 1.064
C 1.425 -0.658 -1.548
C 1.152 2.502 1.097
O 1.217 1.405 0.199
H 3.172 -0.864 -2.978
H 1.156 2.159 2.133
C 2.355 -0.766 -2.308
C -0.624 -2.632 -1.582
C -0.876 0.604 1.104
C 0.212 0.512 0.241
Br -3.325 -0.234 2.240
C 0.314 -0.563 -0.664
H -2.566 -2.202 0.171
C -0.701 -1.527 -0.670
H 0.264 3.107 0.911
C -1.797 -1.446 0.192
H -0.969 1.421 1.801
N -0.589 -3.533 -2.308

Harmonic vibrations (cm^-1): 61, 87, 108, 123, 129, 157, 186, 232, 275, 282, 306, 378, 400, 437, 467, 469, 535, 588, 616, 642, 666, 668, 710, 759, 862, 864, 883, 951, 1116, 1129, 1182, 1212, 1217, 1245, 1304, 1330, 1439, 1482, 1500, 1510, 1516, 1609, 1622, 2173, 2284, 3031, 3104, 3171, 3229, 3236, 3463
Zero-point energy: 81.4 kcal/mol
Entropy at 298.15 K (vibrations below 60 cm^-1 counted as 60): 468.4 J/(mol K)
Rotational constants (GHz): 0.835, 0.385, 0.264

**C#Cc1c(C#N)cc(C(C)(C)C)c(C(C)(C)C)c1P(C)C, C19H26NP**

47
C#Cc1c(C#N)cc(C(C)(C)C)c(C(C)(C)C)c1P(C)C
C 2.134 -0.135 3.374
H 0.871 4.408 -0.062
H 1.769 2.910 -0.333
C 2.616 -2.147 -1.588
H -2.805 0.296 0.961
C 0.748 1.060 1.776
H -1.389 4.376 0.909
C -0.031 1.161 0.618
H 3.800 -3.809 2.304
C 1.018 3.389 0.296
C 0.593 -1.145 0.120
C -1.301 3.322 1.176
H -0.290 -4.213 -0.234
H 2.808 -1.133 -1.938
C 1.410 -0.096 2.140
H -0.723 3.906 -1.459
C -1.711 -0.161 -2.304
H 1.412 3.453 1.307
C -1.676 -0.339 -0.781
N 2.705 -0.138 4.382
H 3.238 -2.356 -0.721
H -0.079 2.334 -1.920
H 1.406 -4.157 0.282
C -0.329 2.632 0.212
H 2.881 -2.834 -2.392
H -2.690 1.557 -0.257
P 0.811 -2.332 -1.300
H -1.773 2.510 -1.462
C 1.442 -1.174 1.238
H -2.712 -0.413 -2.660
C 3.116 -3.070 1.967
H -1.003 -0.835 -2.781
C -2.108 -1.791 -0.485
H -1.991 -2.034 0.571
C 2.332 -2.245 1.562
C -0.318 -0.055 -0.069
H 0.979 -4.718 -1.346
C 0.730 -4.010 -0.555
H -3.744 0.187 -0.529
C -0.766 2.838 -1.240
H -2.294 2.882 1.156
H 0.854 1.918 2.421
H -1.570 -2.521 -1.082
H -3.164 -1.891 -0.742
H -0.934 3.269 2.201
C -2.783 0.491 -0.112
H -1.490 0.852 -2.621

Harmonic vibrations (cm^-1): 45, 46, 63, 87, 110, 115, 127, 138, 154, 158, 164, 176, 181, 191, 196, 205, 225, 233, 242, 258, 260, 269, 289, 294, 301, 312, 322, 344, 365, 374, 404, 417, 427, 436, 452, 461, 492, 533, 544, 553, 576, 631, 642, 661, 681, 690, 695, 719, 726, 774, 816, 833, 842, 857, 887, 914, 925, 936, 942, 951, 955, 961, 972, 976, 980, 1046, 1049, 1055, 1059, 1151, 1174, 1203, 1223, 1234, 1244, 1257, 1257, 1263, 1285, 1316, 1330, 1362, 1395, 1398, 1405, 1411, 1429, 1439, 1441, 1461, 1472, 1477, 1479, 1486, 1488, 1490, 1494, 1499, 1506, 1509, 1516, 1518, 1528, 1529, 1536, 1545, 1604, 2157, 2277, 3035, 3037, 3037, 3039, 3040, 3042, 3044, 3047, 3101, 3105, 3106, 3109, 3114, 3117, 3121, 3123, 3136, 3139, 3145, 3146, 3162, 3172, 3180, 3213, 3228, 3457
Zero-point energy: 249.7 kcal/mol
Entropy at 298.15 K (vibrations below 60 cm^-1 counted as 60): 670.0 J/(mol K)
Rotational constants (GHz): 0.349, 0.273, 0.187

**C#Cc1c(/C(=N\OC)C(N)=O)csc1C(=O)CS[C@H](N)O, C12H13N3O4S2**

34
C#Cc1c(/C(=N\OC)C(N)=O)csc1C(=O)CS[C@H](N)O
C -1.832 -0.410 -2.485
C 3.427 -1.082 0.720
O 2.200 -0.466 1.088
H -2.597 -0.411 -3.257
H 1.934 -1.980 4.325
C -0.951 1.307 2.150
S -1.967 1.898 0.925
H 0.886 -1.870 5.714
C -1.575 0.591 -0.115
H 3.705 -0.629 -0.226
H 3.288 -2.155 0.591
C 0.161 -2.575 -0.494
O -0.771 -0.390 4.558
H -2.469 1.923 -3.559
C -0.301 0.156 1.791
O -3.085 1.426 -1.676
H 0.549 2.446 -2.356
H 4.190 -0.890 1.472
N 1.838 -0.905 2.338
N -0.343 2.624 -2.795
C -0.215 -1.507 -0.077
C -0.671 -0.278 0.477
C -0.596 1.678 -3.858
N 1.057 -1.719 4.738
C 0.644 -0.555 2.662
H -1.716 -1.408 -2.069
H 0.492 -3.508 -0.881
O -1.888 1.840 -4.330
H -0.871 1.817 3.094
H 0.059 1.774 -4.726
S -0.230 -0.019 -3.226
C -2.232 0.587 -1.428
H -0.354 3.568 -3.162
C 0.235 -0.876 4.077

Harmonic vibrations (cm^-1): 21, 28, 43, 46, 52, 62, 79, 111, 119, 134, 144, 148, 151, 162, 198, 218, 248, 274, 291, 300, 309, 312, 358, 372, 380, 408, 412, 426, 434, 488, 494, 532, 553, 567, 593, 612, 620, 640, 648, 661, 669, 684, 693, 728, 782, 800, 815, 850, 855, 904, 925, 963, 985, 1024, 1029, 1105, 1119, 1124, 1154, 1181, 1198, 1212, 1225, 1232, 1250, 1323, 1335, 1348, 1388, 1418, 1457, 1464, 1466, 1481, 1492, 1511, 1548, 1608, 1634, 1650, 1692, 1762, 2163, 3042, 3043, 3087, 3123, 3154, 3164, 3259, 3456, 3498, 3602, 3605, 3672, 3743
Zero-point energy: 154.9 kcal/mol
Entropy at 298.15 K (vibrations below 60 cm^-1 counted as 60): 657.6 J/(mol K)
Rotational constants (GHz): 0.475, 0.171, 0.145